## Bonds broken and formed (calculated, isolated molecules, 298.15 K, bond dissociation enthalpies in kJ/mol, machine-learned potential, ±2 kJ/mol)

CS(=O)(=O)CC(=O)NCCl + hydrogen peroxide (OO) → CS(=O)(=O)O + O=C(CO)NCCl
Broken: S-C in CS(=O)(=O)CC(=O)NCCl 291, O-O in hydrogen peroxide (OO) 210
Formed: S-O in CS(=O)(=O)O 378, C-O in O=C(CO)NCCl 389
ΔH = 501 - 767 = -266 kJ/mol

CC(=O)CC1CCN=N1 + hydrogen chloride (Cl) → ClC1CCN=N1 + acetone (CC(C)=O)
Broken: C-C in CC(=O)CC1CCN=N1 299, Cl-H in hydrogen chloride (Cl) 431
Formed: C-Cl in ClC1CCN=N1 290, C-H in acetone (CC(C)=O) 403
ΔH = 730 - 693 = 37 kJ/mol